## Bond lengths and angles (computed, isolated molecules, atoms numbered as in the SMILES, hydrogens last)

### CCn1c(C)nnc1N(CN)C(=O)OC

bond: length (Å)
- C1-C2: 1.519
- C2-N3: 1.453
- N3:C4: 1.367
- C4-C5: 1.484
- C4:N6: 1.310
- N6:N7: 1.380
- N7:C8: 1.305
- C8-N9: 1.397
- N9-C10: 1.484
- C10-N11: 1.431
- N9-C12: 1.374
- C12=O13: 1.207
- C12-O14: 1.344
- O14-C15: 1.432
- C8:N3: 1.365

angle: value (degrees)
- C1-C2-N3: 113.1
- C2-N3-C4: 128.4
- C2-N3-C8: 127.6
- C4-N3-C8: 104.0
- N3-C4-C5: 124.7
- N3-C4-N6: 110.5
- C5-C4-N6: 124.8
- C4-N6-N7: 107.5
- N6-N7-C8: 106.8
- N7-C8-N9: 124.7
- N7-C8-N3: 111.2
- N9-C8-N3: 123.8
- C8-N9-C10: 116.2
- C8-N9-C12: 120.9

### CCn1c(/C=N/O)cc(F)c1Nc1nnsn1

bond: length (Å)
- C1-C2: 1.518
- C2-N3: 1.458
- N3:C4: 1.371
- C4-C5: 1.443
- C5=N6: 1.281
- N6-O7: 1.403
- C4:C8: 1.390
- C8:C9: 1.397
- C9-F10: 1.334
- C9:C11: 1.375
- C11-N12: 1.397
- N12-C13: 1.369
- C13:N14: 1.376
- N14:N15: 1.292
- N15:S16: 1.651
- S16:N17: 1.623
- C11:N3: 1.374
- N17:C13: 1.316

angle: value (degrees)
- C1-C2-N3: 111.7
- C2-N3-C4: 127.6
- C2-N3-C11: 123.8
- C4-N3-C11: 108.5
- N3-C4-C5: 126.8
- N3-C4-C8: 108.9
- C5-C4-C8: 124.3
- C4-C5-N6: 124.0
- C5-N6-O7: 109.6
- C4-C8-C9: 106.0
- C8-C9-F10: 126.8
- C8-C9-C11: 109.0
- F10-C9-C11: 124.3
- C9-C11-N12: 130.1